Geometry and vibrations of CC(=O)Nc1c(S)cccc1C(C)=O, C10H11NO2S, calculated (gas phase, Å, at the energy minimum)

25
CC(=O)Nc1c(S)cccc1C(C)=O
H 1.890 1.216 -3.412
H -1.110 -2.315 -2.938
C -0.449 0.663 2.305
C 2.035 1.546 -1.299
C -1.002 -0.051 3.510
C 0.544 -0.032 -2.304
H 0.151 -0.512 -3.187
H -1.312 -1.070 3.286
O -0.470 1.878 2.201
C 1.524 0.938 -2.435
C -0.950 -1.493 -0.963
N 0.106 -0.172 1.370
H 2.805 2.300 -1.381
C 0.065 -0.404 -1.046
H 1.411 2.305 2.020
O -1.143 -2.126 0.064
C 1.590 1.194 -0.023
H -2.163 -0.934 -2.655
C 0.581 0.227 0.110
H -2.539 -2.513 -1.914
H -0.226 -0.087 4.273
S 2.484 1.875 1.338
H -1.840 0.518 3.898
C -1.746 -1.829 -2.198
H -0.234 -1.124 1.380

Harmonic vibrations (cm^-1): 51, 64, 75, 81, 104, 158, 177, 186, 217, 273, 294, 315, 346, 388, 406, 427, 474, 517, 540, 582, 606, 617, 622, 677, 724, 754, 795, 808, 872, 923, 949, 974, 994, 999, 1029, 1047, 1062, 1113, 1121, 1177, 1234, 1261, 1281, 1296, 1332, 1395, 1408, 1464, 1476, 1478, 1484, 1490, 1498, 1551, 1618, 1635, 1717, 1746, 2640, 3052, 3055, 3126, 3132, 3166, 3168, 3194, 3207, 3220, 3526
Zero-point energy: 120.6 kcal/mol
Entropy at 298.15 K (vibrations below 60 cm^-1 counted as 60): 493.1 J/(mol K)
Rotational constants (GHz): 0.761, 0.581, 0.355